Bonds broken and formed, computed (gas phase, 298.15 K, bond dissociation enthalpies in kcal/mol, machine-learned potential, ±0.5 kcal/mol)

COC(=O)c1nc(C(=O)O)co1 + water (O) -> COC(=O)O + O=C(O)c1cocn1: ΔH -4.1 kcal/mol
  broken: C-C in COC(=O)c1nc(C(=O)O)co1 109.4, O-H in water (O) 118.6
  formed: C-O in COC(=O)O 111.9, C-H in O=C(O)c1cocn1 120.2

COC(=O)c1nc(C)co1 + hydrogen bromide (Br) -> COC(=O)c1nc(Br)co1 + methane (C): ΔH 9.5 kcal/mol
  broken: C-C in COC(=O)c1nc(C)co1 112.0, Br-H in hydrogen bromide (Br) 87.2
  formed: C-Br in COC(=O)c1nc(Br)co1 85.0, C-H in methane (C) 104.7